Computed molecules in contact (gas phase, best geometry found, against the relaxed molecules far apart, machine-learned potential, ±0.4 kJ/mol)

{"pair": "NC(=O)C[SiH3] with FC(F)F", "interaction_energy_kj_per_mol": -26.8}
{"pair": "C#CC(N)=O with Cl", "interaction_energy_kj_per_mol": -34.9}
{"pair": "N#CCCBr with CC(=O)O", "interaction_energy_kj_per_mol": -38.6}
{"pair": "O=[N+]([O-])CCO with CO", "interaction_energy_kj_per_mol": -37.9}
{"pair": "CC#CC#CC with c1ccccc1", "interaction_energy_kj_per_mol": -14.0}
{"pair": "CC=S with CC=O", "interaction_energy_kj_per_mol": -19.4}